## Computed vibrations (isolated molecules, harmonic)

### CP(C)C(=O)/C=C/[C@@H](O)[S@@](C)=O, C7H13O3PS

Vibrational wavenumbers, cm⁻¹: 27, 37, 57, 64, 126, 142, 157, 180, 182, 200, 214, 221, 239, 265, 279, 290, 360, 428, 448, 512, 580, 610, 616, 685, 690, 713, 730, 742, 834, 866, 891, 925, 945, 959, 973, 988, 1011, 1080, 1152, 1162, 1181, 1251, 1318, 1321, 1330, 1333, 1342, 1448, 1457, 1459, 1463, 1471, 1477, 1479, 1682, 1695, 3035, 3042, 3046, 3068, 3124, 3134, 3136, 3143, 3147, 3152, 3165, 3190, 3556
Zero-point energy: 510 kJ/mol
Entropy at 298.15 K (vibrations below 60 cm^-1 counted as 60): 523.4 J/(mol K)
Rotational constants (GHz): 1.519, 0.325, 0.294

### CP(C)C(=O)/C=C/CO, C6H11O2P

Vibrational wavenumbers, cm⁻¹: 48, 58, 102, 139, 159, 178, 181, 211, 228, 231, 266, 309, 417, 462, 569, 617, 685, 705, 740, 808, 837, 889, 922, 940, 974, 991, 1021, 1134, 1182, 1217, 1260, 1317, 1320, 1332, 1388, 1419, 1459, 1464, 1477, 1480, 1494, 1681, 1697, 3009, 3035, 3042, 3076, 3123, 3134, 3137, 3141, 3142, 3179, 3836
Zero-point energy: 424 kJ/mol
Entropy at 298.15 K (vibrations below 60 cm^-1 counted as 60): 447.8 J/(mol K)
Rotational constants (GHz): 2.762, 0.670, 0.589

### CP(C)[C@@H](O)/C=C/C(=O)Br, C6H10BrO2P

Vibrational wavenumbers, cm⁻¹: 26, 47, 55, 127, 151, 163, 179, 196, 217, 244, 263, 324, 328, 358, 370, 458, 558, 603, 674, 686, 721, 738, 826, 864, 900, 918, 965, 971, 1007, 1116, 1148, 1193, 1242, 1305, 1317, 1325, 1336, 1399, 1463, 1470, 1477, 1482, 1686, 1819, 2987, 3033, 3036, 3122, 3127, 3127, 3131, 3192, 3208, 3818
Zero-point energy: 398 kJ/mol
Entropy at 298.15 K (vibrations below 60 cm^-1 counted as 60): 479.1 J/(mol K)
Rotational constants (GHz): 1.293, 0.395, 0.340

### CP(C)[C@@H](O)/C=C\C(=O)C1CC1, C9H15O2P

Vibrational wavenumbers, cm⁻¹: 26, 52, 60, 91, 139, 155, 167, 213, 221, 240, 260, 271, 287, 313, 335, 357, 396, 426, 552, 638, 693, 706, 734, 759, 799, 810, 834, 837, 862, 889, 914, 917, 926, 972, 1014, 1042, 1055, 1065, 1094, 1114, 1120, 1126, 1213, 1217, 1227, 1260, 1286, 1315, 1329, 1360, 1411, 1459, 1460, 1462, 1470, 1477, 1482, 1498, 1653, 1721, 3028, 3032, 3083, 3112, 3119, 3130, 3148, 3152, 3154, 3156, 3178, 3196, 3245, 3258, 3807
Zero-point energy: 590 kJ/mol
Entropy at 298.15 K (vibrations below 60 cm^-1 counted as 60): 496.2 J/(mol K)
Rotational constants (GHz): 1.630, 0.418, 0.385